Calculated conformers (gas phase, atoms numbered as in the SMILES, hydrogens last, machine-learned potential, ±0.1 kcal/mol)

Cc1ccc([C@@H](O)CC(=O)CC(C)C)cc1:

conformer,shape,relative energy (kcal/mol)
1,C4-C5-C6-O7 155°; C5-C6-O7-H23 -179°; C5-C6-C8-C9 178°; C6-C8-C9-O10 12°; C8-C9-C11-C12 -160°; hydrogen bond O7-H···O10 2.04 Å,0.00
2,C4-C5-C6-O7 164°; C5-C6-O7-H23 88°; C5-C6-C8-C9 -60°; C6-C8-C9-O10 -63°; C8-C9-C11-C12 179°; hydrogen bond O7-H···O10 1.99 Å,0.22
3,C4-C5-C6-O7 -23°; C5-C6-O7-H23 -176°; C5-C6-C8-C9 177°; C6-C8-C9-O10 7°; C8-C9-C11-C12 -62°; hydrogen bond O7-H···O10 2.06 Å,0.41
4,C4-C5-C6-O7 164°; C5-C6-O7-H23 -177°; C5-C6-C8-C9 176°; C6-C8-C9-O10 10°; C8-C9-C11-C12 111°; hydrogen bond O7-H···O10 2.06 Å,0.49
5,C4-C5-C6-O7 157°; C5-C6-O7-H23 -179°; C5-C6-C8-C9 178°; C6-C8-C9-O10 12°; C8-C9-C11-C12 78°; hydrogen bond O7-H···O10 2.02 Å,0.56

O=Cc1cnccc1Cc1ccccc1:

conformer,shape,relative energy (kcal/mol)
1,O1-C2-C3-C4 -180°; C7-C8-C9-C10 0°; C8-C9-C10-C11 90°,0.00
2,O1-C2-C3-C4 174°; C7-C8-C9-C10 101°; C8-C9-C10-C11 125°,0.28
3,O1-C2-C3-C4 0°; C7-C8-C9-C10 -110°; C8-C9-C10-C11 35°,1.49
4,O1-C2-C3-C4 2°; C7-C8-C9-C10 109°; C8-C9-C10-C11 138°,1.53
5,O1-C2-C3-C4 0°; C7-C8-C9-C10 0°; C8-C9-C10-C11 89°,2.02

C=CN(C)CN(C)C:

conformer,shape,relative energy (kcal/mol)
1,C1-C2-N3-C4 6°; C2-N3-C5-N6 -95°; N3-C5-N6-C7 66°,0.00
2,C1-C2-N3-C4 0°; C2-N3-C5-N6 87°; N3-C5-N6-C7 65°,1.06
3,C1-C2-N3-C4 5°; C2-N3-C5-N6 -61°; N3-C5-N6-C7 176°,1.53
4,C1-C2-N3-C4 164°; C2-N3-C5-N6 102°; N3-C5-N6-C7 -66°,2.56
5,C1-C2-N3-C4 -156°; C2-N3-C5-N6 79°; N3-C5-N6-C7 65°,2.70

CN(C)CSCc1ccco1:

conformer,shape,relative energy (kcal/mol)
1,C1-N2-C4-S5 168°; N2-C4-S5-C6 -59°; C4-S5-C6-C7 -62°; S5-C6-C7-C8 103°,0.00
2,C1-N2-C4-S5 63°; N2-C4-S5-C6 -119°; C4-S5-C6-C7 60°; S5-C6-C7-C8 -112°,0.48
3,C1-N2-C4-S5 -63°; N2-C4-S5-C6 91°; C4-S5-C6-C7 57°; S5-C6-C7-C8 84°,1.01
4,C1-N2-C4-S5 74°; N2-C4-S5-C6 64°; C4-S5-C6-C7 64°; S5-C6-C7-C8 85°,1.07
5,C1-N2-C4-S5 171°; N2-C4-S5-C6 -57°; C4-S5-C6-C7 98°; S5-C6-C7-C8 -99°,2.02

C#CC[C@@H](O)[C@@H](C)O:

conformer,shape,relative energy (kcal/mol)
1,C2-C3-C4-O5 55°; C3-C4-O5-H13 -47°; C3-C4-C6-C7 173°; C4-C6-O8-H18 -53°,0.00
2,C2-C3-C4-O5 56°; C3-C4-O5-H13 -57°; C3-C4-C6-C7 64°; C4-C6-O8-H18 46°; hydrogen bond O8-H···O5 2.17 Å,0.01
3,C2-C3-C4-O5 -59°; C3-C4-O5-H13 49°; C3-C4-C6-C7 62°; C4-C6-O8-H18 43°; hydrogen bond O8-H···O5 2.20 Å,0.33
4,C2-C3-C4-O5 -70°; C3-C4-O5-H13 94°; C3-C4-C6-C7 162°; C4-C6-O8-H18 66°; hydrogen bond O5-H···O8 2.11 Å,0.55
5,C2-C3-C4-O5 172°; C3-C4-O5-H13 79°; C3-C4-C6-C7 172°; C4-C6-O8-H18 -171°; hydrogen bond O5-H···O8 2.18 Å,0.95

NC[C@@H]1CCCC[C@@H]1CO:

conformer,shape,relative energy (kcal/mol)
1,H11-N1-C2-C3 -180°; N1-C2-C3-C4 55°; C7-C8-C9-O10 162°; C8-C9-O10-H27 71°; C2 on C3 equatorial; C9 on C8 axial; hydrogen bond O10-H···N1 1.86 Å,0.00
2,H11-N1-C2-C3 -179°; N1-C2-C3-C4 79°; C7-C8-C9-O10 -49°; C8-C9-O10-H27 -29°; C2 on C3 axial; C9 on C8 equatorial; hydrogen bond O10-H···N1 1.91 Å,3.36
3,H11-N1-C2-C3 -180°; N1-C2-C3-C4 -57°; C7-C8-C9-O10 -178°; C8-C9-O10-H27 -176°; C2 on C3 axial; C9 on C8 equatorial,3.61
4,H11-N1-C2-C3 -53°; N1-C2-C3-C4 -58°; C7-C8-C9-O10 178°; C8-C9-O10-H27 70°; C2 on C3 axial; C9 on C8 equatorial,4.22
5,H11-N1-C2-C3 -174°; N1-C2-C3-C4 -70°; C7-C8-C9-O10 55°; C8-C9-O10-H27 61°; C2 on C3 equatorial; C9 on C8 axial,4.31